Bond strengths, computed (isolated molecules, 298.15 K, ±1.9 kJ/mol):

C=CCC(C)(C)Br:

| bond | radicals formed | bond dissociation enthalpy (kJ/mol) |
| --- | --- | --- |
| C-H | [CH]=CCC(C)(C)Br + [H] (hydrogen atom) | 465 |
| C-H | C=[C]CC(C)(C)Br + [H] (hydrogen atom) | 452 |
| C-H | [CH2]C(C)(Br)CC=C + [H] (hydrogen atom) | 417 |
| C-C | [CH]=C (vinyl radical) + [CH2]C(C)(C)Br | 412 |
| C-C | C=CC[C](C)Br + [CH3] (methyl radical) | 371 |
| C-H | C=C[CH]C(C)(C)Br + [H] (hydrogen atom) | 357 |
| C-C | [CH2]C=C (allyl radical) + C[C](C)Br | 307 |
| C-Br | C=CC[C](C)C + [Br] (bromine atom) | 298 |

C=CCC(C)(C)C(C)=O:

| bond | radicals formed | bond dissociation enthalpy (kJ/mol) |
| --- | --- | --- |
| C-H | [CH]=CCC(C)(C)C(C)=O + [H] (hydrogen atom) | 465 |
| C-H | C=[C]CC(C)(C)C(C)=O + [H] (hydrogen atom) | 451 |
| C-H | [CH2]C(C)(CC=C)C(C)=O + [H] (hydrogen atom) | 424 |
| C-C | [CH]=C (vinyl radical) + [CH2]C(C)(C)C(C)=O | 420 |
| C-H | [CH2]C(=O)C(C)(C)CC=C + [H] (hydrogen atom) | 406 |
| C-H | C=C[CH]C(C)(C)C(C)=O + [H] (hydrogen atom) | 360 |
| C-C | C=CCC(C)(C)[C]=O + [CH3] (methyl radical) | 348 |
| C-C | C=CC[C](C)C + C[C]=O (acetyl radical) | 335 |
| C-C | C=CC[C](C)C(C)=O + [CH3] (methyl radical) | 326 |
| C-C | [CH2]C=C (allyl radical) + C[C](C)C(C)=O | 263 |

C=CCC(C)(C)C(N)=O:

| bond | radicals formed | bond dissociation enthalpy (kJ/mol) |
| --- | --- | --- |
| N-H | C=CCC(C)(C)C([NH])=O + [H] (hydrogen atom) | 466 |
| C-H | [CH]=CCC(C)(C)C(N)=O + [H] (hydrogen atom) | 465 |
| C-H | C=[C]CC(C)(C)C(N)=O + [H] (hydrogen atom) | 452 |
| C-H | [CH2]C(C)(CC=C)C(N)=O + [H] (hydrogen atom) | 422 |
| C-C | [CH]=C (vinyl radical) + [CH2]C(C)(C)C(N)=O | 420 |
| C-N | C=CCC(C)(C)[C]=O + [NH2] (amino radical) | 409 |
| C-H | C=C[CH]C(C)(C)C(N)=O + [H] (hydrogen atom) | 361 |
| C-C | C=CC[C](C)C + N[C]=O | 353 |
| C-C | C=CC[C](C)C(N)=O + [CH3] (methyl radical) | 340 |
| C-C | [CH2]C=C (allyl radical) + C[C](C)C(N)=O | 278 |

C=CCC(C)(C)CN:

| bond | radicals formed | bond dissociation enthalpy (kJ/mol) |
| --- | --- | --- |
| C-H | [CH]=CCC(C)(C)CN + [H] (hydrogen atom) | 465 |
| C-H | C=[C]CC(C)(C)CN + [H] (hydrogen atom) | 448 |
| C-H | [CH2]C(C)(CN)CC=C + [H] (hydrogen atom) | 428 |
| C-C | [CH]=C (vinyl radical) + [CH2]C(C)(C)CN | 422 |
| N-H | C=CCC(C)(C)C[NH] + [H] (hydrogen atom) | 416 |
| C-H | C=CCC(C)(C)[CH]N + [H] (hydrogen atom) | 389 |
| C-H | C=C[CH]C(C)(C)CN + [H] (hydrogen atom) | 368 |
| C-C | C=CC[C](C)CN + [CH3] (methyl radical) | 368 |
| C-N | [CH2]C(C)(C)CC=C + [NH2] (amino radical) | 361 |
| C-C | C=CC[C](C)C + [CH2]N | 335 |
| C-C | [CH2]C=C (allyl radical) + C[C](C)CN | 305 |

C=CCC(C)(C)Cl:

| bond | radicals formed | bond dissociation enthalpy (kJ/mol) |
| --- | --- | --- |
| C-H | [CH]=CCC(C)(C)Cl + [H] (hydrogen atom) | 464 |
| C-H | C=[C]CC(C)(C)Cl + [H] (hydrogen atom) | 452 |
| C-H | [CH2]C(C)(Cl)CC=C + [H] (hydrogen atom) | 425 |
| C-C | [CH]=C (vinyl radical) + [CH2]C(C)(C)Cl | 419 |
| C-H | C=C[CH]C(C)(C)Cl + [H] (hydrogen atom) | 372 |
| C-C | C=CC[C](C)Cl + [CH3] (methyl radical) | 368 |
| C-Cl | C=CC[C](C)C + [Cl] (chlorine atom) | 358 |
| C-C | [CH2]C=C (allyl radical) + C[C](C)Cl | 304 |

C=CCC(C)(C)F:

| bond | radicals formed | bond dissociation enthalpy (kJ/mol) |
| --- | --- | --- |
| C-F | C=CC[C](C)C + [F] (fluorine atom) | 489 |
| C-H | [CH]=CCC(C)(C)F + [H] (hydrogen atom) | 465 |
| C-H | C=[C]CC(C)(C)F + [H] (hydrogen atom) | 451 |
| C-H | [CH2]C(C)(F)CC=C + [H] (hydrogen atom) | 433 |
| C-C | [CH]=C (vinyl radical) + [CH2]C(C)(C)F | 426 |
| C-C | C=CC[C](C)F + [CH3] (methyl radical) | 382 |
| C-H | C=C[CH]C(C)(C)F + [H] (hydrogen atom) | 370 |
| C-C | [CH2]C=C (allyl radical) + C[C](C)F | 316 |